**Calculated tautomeric equilibria (gas phase, 298.15 K, machine-learned potential, ±2 kJ/mol)**

| tautomer A | tautomer B | ΔH (A to B) (kJ/mol) | ΔG (A to B) (kJ/mol) | B at equilibrium (%) |
| --- | --- | --- | --- | --- |
| C#CN1CCC(=[N+]([O-])O)C1 | C#CN1CCC([N+](=O)[O-])C1 | -43.2 | -42.3 | >99 |
| C#CCSC(O)=Cc1ccc(C)cc1 | C#CCSC(=O)Cc1ccc(C)cc1 | -60.7 | -61.9 | >99 |
| CC(=O)N=C1C=CC(=C(O)O)N=C1 | CC(=O)Nc1ccc(C(=O)O)nc1 | -156.9 | -157.7 | >99 |
| C=C(O)N=C1C=CC(C(=O)O)N=C1 | CC(=O)Nc1ccc(C(=O)O)nc1 | -217.3 | -220.5 | >99 |
| CC(=O)N=C1C=CC(C(=O)O)N=C1 | CC(=O)Nc1ccc(C(=O)O)nc1 | -152.5 | -151.8 | >99 |
| C=C(O)Nc1ccc(C(=O)O)nc1 | CC(=O)Nc1ccc(C(=O)O)nc1 | -99.4 | -102.1 | >99 |
| C=C(O)OCOC(O)=COC | COCC(=O)OCOC(C)=O | -201.8 | -204.2 | >99 |
| COC=C(O)OCOC(C)=O | COCC(=O)OCOC(C)=O | -104.3 | -105.9 | >99 |
| C=C(O)OCOC(=O)COC | COCC(=O)OCOC(C)=O | -105.4 | -108.2 | >99 |
| C=C(O)OC1CCC(CC)CC1C(C)C | CCC1CCC(OC(C)=O)C(C(C)C)C1 | -120.7 | -124.6 | >99 |
| C=C(O)Nc1ccc(OC(C)=O)nn1 | CC(=O)Nc1ccc(OC(C)=O)nn1 | -93.9 | -97.6 | >99 |
| C=C(O)Oc1ccc(N=C(C)O)nn1 | CC(=O)Nc1ccc(OC(C)=O)nn1 | -110.6 | -118.9 | >99 |
| C=C(O)Oc1ccc(NC(C)=O)nn1 | CC(=O)Nc1ccc(OC(C)=O)nn1 | -88.0 | -92.6 | >99 |
| C=C(O)N=c1ccc(OC(=C)O)n[nH]1 | CC(=O)Nc1ccc(OC(C)=O)nn1 | -225.5 | -231.1 | >99 |
| C#CCOC(=O)C=CO | C#CCOC(=O)CC=O | 15.3 | 9.1 | 2 |
| O=C(O)C(CB(O)O)=NO | O=NC(CB(O)O)C(=O)O | 82.5 | 79.9 | <1 |
| O=NC(CB(O)O)=C(O)O | O=NC(CB(O)O)C(=O)O | -17.7 | -22.3 | >99 |